# Heats of reaction, computed (gas phase, 298.15 K, ±3 kJ/mol)

| reaction | type | ΔH (kJ/mol) | ΔG (kJ/mol) |
| --- | --- | --- | --- |
| CS(=O)C=C=Cc1ccc(C#N)cc1 + Br → CS(=O)C(Br)C=Cc1ccc(C#N)cc1 | addition of hydrogen bromide to the C=C bond | -115 | -68 |
| CS(=O)C=C=Cc1ccc(C#N)cc1 + Br → CS(=O)C=C(Br)Cc1ccc(C#N)cc1 | addition of hydrogen bromide to the C=C bond | -101 | -53 |
| CC(=O)OCS(C)(=O)=O + ClCl → CC(=O)OC(Cl)S(C)(=O)=O + Cl | chlorination of a saturated carbon | -109 | -107 |
| CC(=O)OCS(C)(=O)=O + ClCl → CS(=O)(=O)COC(=O)CCl + Cl | chlorination of a saturated carbon | -93 | -89 |
| O=C(NCCl)c1cccc(F)c1 + C → Cc1cccc(F)c1 + O=CNCCl | exchange of groups with methane | 36 | 23 |
| O=C(NCCl)c1cccc(F)c1 + O[N+](=O)[O-] → O=C(NCCl)c1ccc([N+](=O)[O-])c(F)c1 + O | nitration of the aromatic ring with nitric acid | -91 | -85 |
| CC(C)CN(C)C(=O)CN(C)C + O → CN(C)CC(=O)O + CNCC(C)C | hydrolysis of the C(=O)-N bond | 27 | 21 |
| CC(C)CN(C)C(=O)CN(C)C + ClCl → CC(C)CN(C)C(=O)C(Cl)N(C)C + Cl | chlorination of a saturated carbon | -132 | -127 |
| C=C(C)CCN=O + Cl → CC(CCl)CCN=O | addition of hydrogen chloride to the C=C bond | -57 | -10 |
| C=C(C)CCN=O + O → CC(C)(O)CCN=O | addition of water to the C=C bond | -55 | -8 |
| O=C(c1ccccc1)C1CO1 + C → Cc1ccccc1 + O=CC1CO1 | exchange of groups with methane | 32 | 20 |
| O=C(c1ccccc1)C1CO1 + CN → CN=C(c1ccccc1)C1CO1 + O | imine formation with methylamine | -6 | 0 |
| C#CC1CCNC(=O)C1 + C → C#C + CC1CCNC(=O)C1 | exchange of groups with methane | 23 | 23 |
| C#CC1CCNC(=O)C1 + [H][H] → C=CC1CCNC(=O)C1 | hydrogenation of the C#C bond to C=C | -171 | -132 |
| CC(=O)NC1CCN(C(C)C)C1 + C → CC + CC(C)N1CCC(NC=O)C1 | exchange of groups with methane | 39 | 38 |
| CC(=O)NC1CCN(C(C)C)C1 + ClCl → CC(=O)NC1(Cl)CCN(C(C)C)C1 + Cl | chlorination of a saturated carbon | -121 | -116 |